Computed enthalpies of isomers (gas phase, 298.15 K, ±0.9 kJ/mol):

C8H10F2O3

| isomer | enthalpy above the lowest of these (kJ/mol) |
| --- | --- |
| C=C(CO/C=C/C(F)F)C(=O)OC | 0 |
| C=C(CO/C=C\C(F)F)C(=O)OC | 7 |

C5H10ClNO

| isomer | enthalpy above the lowest of these (kJ/mol) |
| --- | --- |
| N[C@@H]1CCC[C@@H](Cl)O1 | 0 |
| N[C@@H]1CCC[C@H](Cl)O1 | 12 |